Enthalpies of isomers of C9H17NO2 (calculated, gas phase, 298.15 K, from a machine-learned potential, ±2 kJ/mol)

isomer: relative enthalpy (kJ/mol)
CC(=O)N[C@H]1CC[C@H](CO)CC1: 0.0
CC(=O)O[C@H]1CC[C@H](CN)CC1: 2.7
CN(C)[C@@H]1CC[C@H](CC(=O)O)C1: 44.6
CC(=O)O[C@@H]1CC[C@@H](N(C)C)C1: 69.2
COC(=O)[C@@H]1CC[C@@H](N(C)C)C1: 88.9
CC(C)(C)[C@@H]1CC[C@H]([N+](=O)[O-])C1: 278.5